Tautomers, computed (gas phase, 298.15 K, from a machine-learned potential, ±1.7 kJ/mol):

tautomer A: tautomer B; ΔH (A to B) (kJ/mol); ΔG (A to B) (kJ/mol)
CN(CF)C(O)=CCN: CN(CF)C(=O)CCN; -79; -82